# Computed heats of reaction (isolated molecules, 298.15 K, ±3 kJ/mol)

{"reaction": "CC(=O)C1CCN(Br)CC1 + CO (methanol) = COC(C)(O)C1CCN(Br)CC1", "reaction_enthalpy_kj_per_mol": -35.8}
{"reaction": "CC(=O)C1CCN(Br)CC1 + ClCl (chlorine) = O=C(CCl)C1CCN(Br)CC1 + Cl (hydrogen chloride)", "reaction_enthalpy_kj_per_mol": -106.3}
{"reaction": "NCc1cccc(C(=O)OCCO)c1 = NCc1cccc(C(=O)OCC=O)c1 + [H][H] (hydrogen)", "reaction_enthalpy_kj_per_mol": 85.7}
{"reaction": "NCc1cccc(C(=O)OCCO)c1 + O[N+](=O)[O-] (nitric acid) = NCc1cc(C(=O)OCCO)cc([N+](=O)[O-])c1 + O (water)", "reaction_enthalpy_kj_per_mol": -123.6}